Calculated conformers (isolated molecules, atoms numbered as in the SMILES, hydrogens last, ±0.4 kJ/mol):

**C=CN1CC[C@H]([C@@H](C#N)CC)[C@H]([C@@H](C)COCC)C1**

| conformer | shape | energy above the lowest (kJ/mol) |
| --- | --- | --- |
| 1 | C1-C2-N3-C4 7°; C5-C6-C7-C8 63°; C6-C7-C10-C11 -180°; C6-C12-C13-C14 31°; C12-C13-C15-O16 -67° | 0.0 |
| 2 | C1-C2-N3-C4 -150°; C5-C6-C7-C8 12°; C6-C7-C10-C11 173°; C6-C12-C13-C14 70°; C12-C13-C15-O16 80° | 7.5 |
| 3 | C1-C2-N3-C4 -142°; C5-C6-C7-C8 47°; C6-C7-C10-C11 180°; C6-C12-C13-C14 -42°; C12-C13-C15-O16 -81° | 16.0 |
| 4 | C1-C2-N3-C4 -6°; C5-C6-C7-C8 57°; C6-C7-C10-C11 -57°; C6-C12-C13-C14 70°; C12-C13-C15-O16 -57° | 18.0 |
| 5 | C1-C2-N3-C4 -6°; C5-C6-C7-C8 57°; C6-C7-C10-C11 -58°; C6-C12-C13-C14 69°; C12-C13-C15-O16 -55° | 19.0 |

**C[Si](C)(C)[C@H]1CN[C@H]2CCS[C@@]12/C=N/O**

| conformer | shape | energy above the lowest (kJ/mol) |
| --- | --- | --- |
| 1 | C1-Si2-C5-C6 79°; S11-C12-C13-N14 128°; C13-N14-O15-H35 180° | 0.0 |
| 2 | C1-Si2-C5-C6 -40°; S11-C12-C13-N14 -109°; C13-N14-O15-H35 180° | 1.0 |
| 3 | C1-Si2-C5-C6 -22°; S11-C12-C13-N14 128°; C13-N14-O15-H35 -179° | 1.9 |
| 4 | C1-Si2-C5-C6 -152°; S11-C12-C13-N14 -124°; C13-N14-O15-H35 -180° | 6.3 |

**C[Si](C)(C)[C@H]1CN[C@H]2CCS[C@@]12/C=N\O**

| conformer | shape | energy above the lowest (kJ/mol) |
| --- | --- | --- |
| 1 | C1-Si2-C5-C6 -41°; S11-C12-C13-N14 -170°; C13-N14-O15-H35 180° | 0.0 |
| 2 | C1-Si2-C5-C6 -28°; S11-C12-C13-N14 -174°; C13-N14-O15-H35 180° | 0.4 |
| 3 | C1-Si2-C5-C6 77°; S11-C12-C13-N14 -70°; C13-N14-O15-H35 179° | 6.9 |
| 4 | C1-Si2-C5-C6 -151°; S11-C12-C13-N14 -175°; C13-N14-O15-H35 179° | 7.8 |
| 5 | C1-Si2-C5-C6 -50°; S11-C12-C13-N14 -173°; C13-N14-O15-H35 -180° | 13.0 |

**C[Si](C)(C)[C@H]1CN[C@@H]2CCS[C@]21/C=N\O**

| conformer | shape | energy above the lowest (kJ/mol) |
| --- | --- | --- |
| 1 | C1-Si2-C5-C6 -62°; S11-C12-C13-N14 69°; C13-N14-O15-H35 -176° | 0.0 |
| 2 | C1-Si2-C5-C6 58°; S11-C12-C13-N14 -136°; C13-N14-O15-H35 -16°; hydrogen bond O15-H···N7 1.70 Å | 11.7 |
| 3 | C1-Si2-C5-C6 176°; S11-C12-C13-N14 -126°; C13-N14-O15-H35 -179°; hydrogen bond N7-H···O15 2.01 Å | 12.0 |

**C[Si](C)(C)[C@H]1CN[C@@H]2CCS[C@@]21/C=N/O**

| conformer | shape | energy above the lowest (kJ/mol) |
| --- | --- | --- |
| 1 | C1-Si2-C5-C6 58°; S11-C12-C13-N14 125°; C13-N14-O15-H35 178° | 0.0 |
| 2 | C1-Si2-C5-C6 73°; S11-C12-C13-N14 134°; C13-N14-O15-H35 179° | 4.8 |
| 3 | C1-Si2-C5-C6 -93°; S11-C12-C13-N14 -104°; C13-N14-O15-H35 -177° | 7.7 |
| 4 | C1-Si2-C5-C6 53°; S11-C12-C13-N14 111°; C13-N14-O15-H35 -179° | 7.7 |
| 5 | C1-Si2-C5-C6 -180°; S11-C12-C13-N14 -13°; C13-N14-O15-H35 -178° | 8.9 |

**CO[C@](O)(CCC(=O)O)c1ccncc1**

| conformer | shape | energy above the lowest (kJ/mol) |
| --- | --- | --- |
| 1 | C1-O2-C3-O4 -56°; O2-C3-O4-H19 -83°; O2-C3-C5-C6 174°; C3-C5-C6-C7 -83°; C5-C6-C7-O8 3°; hydrogen bond O4-H···O8 2.01 Å | 0.0 |
| 2 | C1-O2-C3-O4 -58°; O2-C3-O4-H19 -69°; O2-C3-C5-C6 179°; C3-C5-C6-C7 -65°; C5-C6-C7-O8 139° | 9.8 |
| 3 | C1-O2-C3-O4 47°; O2-C3-O4-H19 -101°; O2-C3-C5-C6 179°; C3-C5-C6-C7 -83°; C5-C6-C7-O8 8°; hydrogen bond O4-H···O8 1.91 Å | 13.0 |
| 4 | C1-O2-C3-O4 -58°; O2-C3-O4-H19 -60°; O2-C3-C5-C6 59°; C3-C5-C6-C7 -177°; C5-C6-C7-O8 2° | 14.4 |
| 5 | C1-O2-C3-O4 64°; O2-C3-O4-H19 58°; O2-C3-C5-C6 -176°; C3-C5-C6-C7 -178°; C5-C6-C7-O8 -3° | 14.6 |